Computed conformers of C=CC[C@@H](CC(C)=O)C(=O)O (gas phase, atoms numbered as in the SMILES, hydrogens last, ±0.004 eV)

conformer	shape	ΔE (eV)
1	C1-C2-C3-C4 121°; C2-C3-C4-C5 -63°; C3-C4-C5-C6 -173°; C4-C5-C6-C7 -157°; C3-C4-C9-O10 -114°	0.000
2	C1-C2-C3-C4 122°; C2-C3-C4-C5 -61°; C3-C4-C5-C6 -173°; C4-C5-C6-C7 -164°; C3-C4-C9-O10 -109°	0.000
3	C1-C2-C3-C4 -117°; C2-C3-C4-C5 56°; C3-C4-C5-C6 -86°; C4-C5-C6-C7 158°; C3-C4-C9-O10 -117°	0.023
4	C1-C2-C3-C4 -112°; C2-C3-C4-C5 175°; C3-C4-C5-C6 -72°; C4-C5-C6-C7 171°; C3-C4-C9-O10 -20°	0.052
5	C1-C2-C3-C4 -107°; C2-C3-C4-C5 -62°; C3-C4-C5-C6 -169°; C4-C5-C6-C7 -162°; C3-C4-C9-O10 59°	0.076